Bonds broken and formed (calculated, gas phase, 298.15 K, bond dissociation enthalpies in kcal/mol, ±0.5 kcal/mol)

NC1CN(CO)CCO1 + S (hydrogen sulfide) -> NC1CN(S)CCO1 + CO (methanol): ΔH 14.6 kcal/mol
  broken: N-C in NC1CN(CO)CCO1 82.3, S-H in S (hydrogen sulfide) 90.9
  formed: N-S in NC1CN(S)CCO1 62.6, C-H in CO (methanol) 96.0

O=CC(O)CO + F (hydrogen fluoride) -> OCF + O=CCO: ΔH 9.5 kcal/mol
  broken: C-C in O=CC(O)CO 69.3, F-H in F (hydrogen fluoride) 136.3
  formed: C-F in OCF 116.6, C-H in O=CCO 79.5

CCCC(=S)CCl + Br (hydrogen bromide) -> ClCBr + CCCC=S: ΔH 12.2 kcal/mol
  broken: C-C in CCCC(=S)CCl 81.1, Br-H in Br (hydrogen bromide) 87.2
  formed: C-Br in ClCBr 64.6, C-H in CCCC=S 91.5

CC(C)CSCC=O + O (water) -> O=CO (formic acid) + CSCC(C)C: ΔH -7.4 kcal/mol
  broken: C-C in CC(C)CSCC=O 76.3, O-H in O (water) 118.6
  formed: C-O in O=CO (formic acid) 109.2, C-H in CSCC(C)C 93.1